Bonds broken and formed, computed (isolated molecules, 298.15 K, bond dissociation enthalpies in kcal/mol, ±0.6 kcal/mol)

Fc1nc(Cc2ccccc2)cs1 + bromine (BrBr) → Fc1nc(Br)cs1 + BrCc1ccccc1: ΔH 1.5 kcal/mol
  broken: C-C in Fc1nc(Cc2ccccc2)cs1 95.7, Br-Br in bromine (BrBr) 46.0
  formed: C-Br in Fc1nc(Br)cs1 81.7, C-Br in BrCc1ccccc1 58.5